Bond lengths and angles (computed, gas phase, atoms numbered as in the SMILES, hydrogens last)

**C[P@@](C/N=C/[C@@H]1CN1)c1cnnn1C(N)=O**

| bond | length (Å) |
| --- | --- |
| C1-P2 | 1.837 |
| P2-C3 | 1.858 |
| C3-N4 | 1.446 |
| N4=C5 | 1.272 |
| C5-C6 | 1.477 |
| C6-C7 | 1.491 |
| C7-N8 | 1.462 |
| P2-C9 | 1.819 |
| C9:C10 | 1.376 |
| C10:N11 | 1.365 |
| N11:N12 | 1.291 |
| N12:N13 | 1.359 |
| N13-C14 | 1.423 |
| C14-N15 | 1.341 |
| C14=O16 | 1.208 |
| N8-C6 | 1.461 |
| N13:C9 | 1.366 |

| angle | value (degrees) |
| --- | --- |
| C1-P2-C3 | 98.6 |
| C1-P2-C9 | 96.8 |
| C3-P2-C9 | 101.3 |
| P2-C3-N4 | 112.6 |
| C3-N4-C5 | 116.8 |
| N4-C5-C6 | 120.9 |
| C5-C6-C7 | 117.6 |
| C5-C6-N8 | 118.4 |
| C7-C6-N8 | 59.4 |
| C6-C7-N8 | 59.3 |
| C7-N8-C6 | 61.3 |
| P2-C9-C10 | 130.4 |
| P2-C9-N13 | 127.0 |
| C10-C9-N13 | 102.4 |

**C[P@@](C/N=C/[C@H]1CN1)c1cnnn1C(N)=O**

| bond | length (Å) |
| --- | --- |
| C1-P2 | 1.837 |
| P2-C3 | 1.861 |
| C3-N4 | 1.446 |
| N4=C5 | 1.271 |
| C5-C6 | 1.471 |
| C6-C7 | 1.486 |
| C7-N8 | 1.464 |
| P2-C9 | 1.821 |
| C9:C10 | 1.376 |
| C10:N11 | 1.364 |
| N11:N12 | 1.291 |
| N12:N13 | 1.358 |
| N13-C14 | 1.425 |
| C14-N15 | 1.341 |
| C14=O16 | 1.207 |
| N8-C6 | 1.474 |
| N13:C9 | 1.367 |

| angle | value (degrees) |
| --- | --- |
| C1-P2-C3 | 99.2 |
| C1-P2-C9 | 97.1 |
| C3-P2-C9 | 99.2 |
| P2-C3-N4 | 112.0 |
| C3-N4-C5 | 116.2 |
| N4-C5-C6 | 121.4 |
| C5-C6-C7 | 118.9 |
| C5-C6-N8 | 115.1 |
| C7-C6-N8 | 59.3 |
| C6-C7-N8 | 59.9 |
| C7-N8-C6 | 60.8 |
| P2-C9-C10 | 131.2 |
| P2-C9-N13 | 126.4 |
| C10-C9-N13 | 102.4 |